## Tautomers (calculated, isolated molecules, 298.15 K, ±0.03 eV)

{"tautomer_a": "C=C(O)OCC(C)C(C)C", "tautomer_b": "CC(=O)OCC(C)C(C)C", "delta_h_a_to_b_ev": -1.106, "delta_g_a_to_b_ev": -1.126}
{"tautomer_a": "OC(O)=c1ccc2c(c1)N=C(C1CC1)N=2", "tautomer_b": "O=C(O)c1ccc2nc(C3CC3)[nH]c2c1", "delta_h_a_to_b_ev": -1.771, "delta_g_a_to_b_ev": -1.770}
{"tautomer_a": "O=C(O)c1ccc2[nH]c(C3CC3)nc2c1", "tautomer_b": "O=C(O)c1ccc2nc(C3CC3)[nH]c2c1", "delta_h_a_to_b_ev": -0.077, "delta_g_a_to_b_ev": -0.076}
{"tautomer_a": "O=C(O)C1C=CC2=NC(C3CC3)=NC2=C1", "tautomer_b": "O=C(O)c1ccc2nc(C3CC3)[nH]c2c1", "delta_h_a_to_b_ev": -1.568, "delta_g_a_to_b_ev": -1.559}
{"tautomer_a": "CCC=C(O)c1cccc(C=O)c1", "tautomer_b": "CCCC(=O)c1cccc(C=O)c1", "delta_h_a_to_b_ev": -0.473, "delta_g_a_to_b_ev": -0.462}
{"tautomer_a": "O=P(O)(O)C1=CCC(=S)C=C1", "tautomer_b": "O=P(O)(O)c1ccc(S)cc1", "delta_h_a_to_b_ev": -1.079, "delta_g_a_to_b_ev": -1.080}
{"tautomer_a": "COC(=O)c1cccc(NC(=O)C=C(C)O)c1", "tautomer_b": "COC(=O)c1cccc(NC(=O)CC(C)=O)c1", "delta_h_a_to_b_ev": 0.010, "delta_g_a_to_b_ev": -0.029}
{"tautomer_a": "COC(=O)c1cccc(N=C(O)CC(C)=O)c1", "tautomer_b": "COC(=O)c1cccc(NC(=O)CC(C)=O)c1", "delta_h_a_to_b_ev": -0.563, "delta_g_a_to_b_ev": -0.576}
{"tautomer_a": "COC(=O)c1cccc(N=C(O)C=C(C)O)c1", "tautomer_b": "COC(=O)c1cccc(NC(=O)CC(C)=O)c1", "delta_h_a_to_b_ev": -0.568, "delta_g_a_to_b_ev": -0.610}
{"tautomer_a": "C=C(O)C=C(O)Nc1cccc(C(=O)OC)c1", "tautomer_b": "COC(=O)c1cccc(NC(=O)CC(C)=O)c1", "delta_h_a_to_b_ev": -1.263, "delta_g_a_to_b_ev": -1.296}
{"tautomer_a": "[N-]=[N+]=NC1CCCC(=CO)C1", "tautomer_b": "[N-]=[N+]=NC1CCCC(C=O)C1", "delta_h_a_to_b_ev": -0.325, "delta_g_a_to_b_ev": -0.320}
{"tautomer_a": "C=CCN=CCCC", "tautomer_b": "C=CCNC=CCC", "delta_h_a_to_b_ev": 0.169, "delta_g_a_to_b_ev": 0.161}
{"tautomer_a": "CC(C)(C)C1C=C(O)N(F)CC1", "tautomer_b": "CC(C)(C)C1CCN(F)C(=O)C1", "delta_h_a_to_b_ev": -0.605, "delta_g_a_to_b_ev": -0.599}